**Heats of reaction, calculated (gas phase, 298.15 K, ±0.7 kcal/mol)**

{"reaction": "Cc1cccc(P(C)(C)=O)c1 + ClCl = CP(C)(=O)c1cccc(CCl)c1 + Cl", "heat_of_reaction_kcal_per_mol": -26.8, "delta_g_kcal_per_mol": -25.7, "log10_k": 18.8}